Heats of reaction, calculated (gas phase, 298.15 K, from a machine-learned potential, ±3 kJ/mol)

reaction: reaction enthalpy (kJ/mol), ΔG (kJ/mol)
CCC1(Cl)CCCC1S(C)(=O)=O + Cl ⇌ CCC1CCCC1S(C)(=O)=O + ClCl: 122, 117
CC + CC1CCCC1S(C)(=O)=O ⇌ CCC1CCCC1S(C)(=O)=O + C: -12, -8
CCC1CCC(Cl)C1S(C)(=O)=O + Cl ⇌ CCC1CCCC1S(C)(=O)=O + ClCl: 128, 125
CC + CC1CCCC1[N+](=O)[O-] ⇌ CCC1CCCC1[N+](=O)[O-] + C: -12, -8
CCC1CCCC1N + 2 O ⇌ CCC1CCCC1[N+](=O)[O-] + 3 [H][H]: 423, 412
CCC1(Cl)CCCC1[N+](=O)[O-] + Cl ⇌ CCC1CCCC1[N+](=O)[O-] + ClCl: 131, 126
CCC1C(Cl)CCC1[N+](=O)[O-] + Cl ⇌ CCC1CCCC1[N+](=O)[O-] + ClCl: 131, 128
CN(C)C1CCCC1(Cl)C#N + Cl ⇌ CN(C)C1CCCC1C#N + ClCl: 105, 102
CN(C)C1CCCC1C(N)=O ⇌ CN(C)C1CCCC1C#N + O: 78, 30
C#N + CC1CCCC1N(C)C ⇌ CN(C)C1CCCC1C#N + C: -45, -45
CN(C)C1(Cl)CCCC1C#N + Cl ⇌ CN(C)C1CCCC1C#N + ClCl: 150, 149
CN(CCl)C1CCCC1C=O + Cl ⇌ CN(C)C1CCCC1C=O + ClCl: 144, 142
CN(C)C1CCCC1C(O)C#N ⇌ CN(C)C1CCCC1C=O + C#N: 67, 21
COC(O)C1CCCC1N(C)C ⇌ CN(C)C1CCCC1C=O + CO: 55, -3
CN(C)C1CCCC1C(O)O ⇌ CN(C)C1CCCC1C=O + O: 40, -8
C=O + CC1CCCC1N(C)C ⇌ CN(C)C1CCCC1C=O + C: -47, -44
CN(C)C1CCCC1C(=O)O + O ⇌ CN(C)C1CCCC1C=O + OO: 376, 368
CN(C)C1CCCC1CO ⇌ CN(C)C1CCCC1C=O + [H][H]: 77, 41
CN(C)C1C(Cl)CCC1C=O + Cl ⇌ CN(C)C1CCCC1C=O + ClCl: 126, 122